## Geometry (calculated, gas phase, Å, at the energy minimum)

33
C8H14N4O6S
H -3.725 -0.516 -1.637
C -1.697 -0.109 -0.086
H -0.972 -0.501 -0.807
O 1.862 -2.009 -2.164
O -2.526 0.861 -0.680
H -2.284 -0.942 0.312
O 0.597 0.200 3.073
H -3.430 2.168 -2.734
H 2.818 -1.320 2.034
O 2.745 -3.102 0.058
C 2.314 -1.009 1.119
C 0.009 1.610 0.591
N 1.395 3.343 0.536
H 0.719 -2.351 1.122
H -2.337 0.082 -2.575
O 1.449 2.613 -0.623
H 4.008 -1.473 -0.092
N -3.961 1.346 -2.485
C -3.130 0.369 -1.880
H -1.703 1.052 1.714
N 0.894 -1.354 1.139
H -4.704 1.627 -1.861
H 2.415 -3.404 -0.800
S -0.139 -0.585 2.133
H 2.424 0.069 1.016
C 0.521 2.741 1.286
O -1.116 -1.537 2.548
N 0.590 1.549 -0.574
C -0.971 0.585 1.052
H 0.290 3.096 2.274
H 2.366 -0.150 -1.565
C 2.939 -1.719 -0.071
C 2.340 -1.231 -1.373

Structure: NCOC[C@H](c1cnon1)S(=O)(=O)NC[C@@H](O)C=O

48
C14H26N6O2
N 5.244 -2.392 2.549
C -1.425 2.623 -0.688
H 1.214 -1.892 -1.884
H -1.315 0.588 1.552
H -1.153 -1.828 -1.292
O -2.282 -2.613 -3.868
N -0.744 1.473 -0.934
H 4.397 -1.435 4.168
C 4.397 -1.374 3.076
H 5.272 -2.343 1.541
H 4.897 -3.306 2.803
C -0.920 -0.189 0.896
N -3.001 -1.506 -3.295
H -2.878 1.859 0.751
H -2.654 0.461 -2.857
H 0.182 0.010 3.232
H -0.269 -1.101 -3.486
O 3.062 -1.503 2.604
H -0.210 1.502 -1.791
H -3.091 -1.768 -2.319
H 0.475 -1.685 2.876
C -2.134 -0.337 -3.390
H 2.605 0.498 2.827
H -1.446 -1.117 1.149
C 2.228 -0.489 3.128
H 4.788 -0.395 2.784
H -2.332 0.149 -0.677
H -2.075 -0.059 -4.440
H -2.892 -2.932 -4.536
H 2.250 -0.528 4.224
H 2.176 -1.607 0.400
N -2.675 5.048 -0.298
H -3.930 4.083 1.022
H 0.620 -2.407 0.477
N -1.001 3.708 -1.356
C 1.113 -1.459 0.232
C 0.805 -0.668 2.641
H 1.397 -0.193 -1.486
H -1.291 5.708 -1.666
C -0.633 -0.882 -1.505
H 1.074 0.569 0.915
C 0.849 -1.101 -1.224
C -1.240 0.163 -0.559
C -2.508 2.711 0.203
C -3.089 3.953 0.352
N -0.782 -0.463 -2.892
C -1.646 4.844 -1.119
C 0.573 -0.375 1.160

Structure: NCOCC[C@H]1CC[C@H](NCNO)[C@H](Nc2ccncn2)C1